## Isomers (calculated, isolated molecules, 298.15 K)

### C13H23N3O3SSi (±0.04 eV)

isomer	ΔH relative to the lowest isomer listed (eV)
C[Si](C)(C)[C@@H]1C[C@@](O)(CNc2cc(S(N)(=O)=O)ccn2)C1	0.541
CCO[C@](C)(/C=C(/C(N)=O)c1nsc([Si](C)(C)C)n1)OC	0.000

### C7H7NO2 (±0.02 eV)

isomer	ΔH relative to the lowest isomer listed (eV)
C=C(C#N)/C=C/OC(C)=O	0.410
C=C(/C=C/C(=O)O)CC#N	0.000
C=C(/C=C\C#CC)[N+](=O)[O-]	4.670

### C11H12F2O2 (±0.03 eV)

isomer	ΔH relative to the lowest isomer listed (eV)
CC(=O)[C@](C)(c1ccc(F)cc1)[C@H](O)F	0.427
CC(C)c1c(C(=O)O)cccc1C(F)F	0.000

### C5H5NOS (±0.016 eV)

isomer	ΔH relative to the lowest isomer listed (eV)
C=Cc1nc(O)cs1	0.448
CC(=O)c1cscn1	0.000
Cc1nc(C=O)cs1	0.109
Cc1csc(C=O)n1	0.135